**Vibrations, calculated (gas phase, harmonic)**

C#CC(=C)CO/C=C\COC, C9H12O2

Harmonic vibrations (cm^-1): 20, 30, 46, 78, 117, 143, 196, 210, 254, 293, 309, 363, 404, 486, 509, 534, 577, 631, 661, 686, 747, 767, 840, 929, 937, 941, 955, 965, 998, 1051, 1116, 1152, 1176, 1186, 1221, 1255, 1267, 1325, 1329, 1383, 1407, 1437, 1443, 1477, 1496, 1498, 1506, 1517, 1673, 1717, 2159, 3000, 3024, 3026, 3061, 3102, 3102, 3140, 3156, 3168, 3201, 3268, 3462
Zero-point energy: 5.153 eV
Entropy at 298.15 K (vibrations below 60 cm^-1 counted as 60): 464.9 J/(mol K)
Rotational constants (GHz): 3.399, 0.418, 0.396

C#CC(=C)CO/C=C/Cl, C7H7ClO

Harmonic vibrations (cm^-1): 52, 79, 80, 177, 185, 245, 270, 302, 316, 444, 524, 533, 596, 632, 667, 748, 765, 856, 910, 939, 946, 984, 1027, 1054, 1226, 1263, 1272, 1284, 1349, 1429, 1439, 1508, 1669, 1682, 2161, 3007, 3046, 3173, 3219, 3249, 3275, 3460
Zero-point energy: 3.226 eV
Entropy at 298.15 K (vibrations below 60 cm^-1 counted as 60): 413.7 J/(mol K)
Rotational constants (GHz): 3.799, 0.485, 0.431

C#CC(=C)CO/C=C/N(C)C, C9H13NO

Harmonic vibrations (cm^-1): 40, 50, 75, 124, 156, 164, 236, 250, 257, 267, 275, 308, 408, 430, 459, 494, 529, 554, 626, 636, 662, 750, 798, 858, 900, 928, 937, 982, 1033, 1057, 1080, 1113, 1126, 1180, 1201, 1259, 1270, 1276, 1346, 1366, 1380, 1428, 1436, 1445, 1472, 1492, 1500, 1509, 1512, 1525, 1673, 1709, 2159, 2953, 2968, 2992, 3028, 3081, 3081, 3126, 3130, 3171, 3199, 3233, 3273, 3461
Zero-point energy: 5.480 eV
Entropy at 298.15 K (vibrations below 60 cm^-1 counted as 60): 461.3 J/(mol K)
Rotational constants (GHz): 2.626, 0.416, 0.365

C#CC(=C)CO/C=C\N(C)C, C9H13NO

Harmonic vibrations (cm^-1): 31, 41, 53, 111, 133, 183, 207, 228, 261, 283, 301, 335, 357, 428, 482, 511, 538, 586, 626, 659, 736, 757, 760, 841, 852, 882, 950, 965, 992, 1064, 1079, 1090, 1128, 1151, 1182, 1240, 1258, 1287, 1321, 1358, 1400, 1431, 1443, 1447, 1478, 1497, 1498, 1503, 1514, 1524, 1671, 1730, 2156, 2965, 2972, 3014, 3086, 3090, 3095, 3133, 3152, 3160, 3170, 3182, 3254, 3460
Zero-point energy: 5.472 eV
Entropy at 298.15 K (vibrations below 60 cm^-1 counted as 60): 462.6 J/(mol K)
Rotational constants (GHz): 2.771, 0.492, 0.468

C#CC(=C)CO/C=C/SC, C8H10OS

Harmonic vibrations (cm^-1): 39, 48, 76, 92, 131, 160, 190, 234, 262, 281, 316, 366, 446, 524, 531, 594, 630, 665, 729, 749, 797, 857, 908, 939, 964, 975, 983, 996, 1026, 1053, 1215, 1262, 1272, 1281, 1350, 1355, 1427, 1438, 1474, 1490, 1506, 1650, 1676, 2160, 3010, 3046, 3050, 3137, 3146, 3173, 3186, 3210, 3275, 3461
Zero-point energy: 4.266 eV
Entropy at 298.15 K (vibrations below 60 cm^-1 counted as 60): 455.9 J/(mol K)
Rotational constants (GHz): 2.835, 0.393, 0.359

C#CC(=C)CO/C=C/[SiH3], C7H10OSi

Harmonic vibrations (cm^-1): 50, 69, 77, 138, 161, 164, 242, 258, 266, 306, 441, 523, 526, 590, 630, 649, 665, 667, 748, 816, 851, 880, 938, 953, 954, 981, 983, 989, 1026, 1054, 1205, 1258, 1268, 1273, 1381, 1426, 1438, 1506, 1643, 1676, 2161, 2242, 2247, 2249, 3012, 3053, 3173, 3173, 3187, 3275, 3461
Zero-point energy: 3.899 eV
Entropy at 298.15 K (vibrations below 60 cm^-1 counted as 60): 434.3 J/(mol K)
Rotational constants (GHz): 3.707, 0.484, 0.432